Electron affinities of radicals (computed, gas phase, 298.15 K, from a machine-learned potential, ±2 kJ/mol):

| radical | anion | electron affinity (kJ/mol) |
| --- | --- | --- |
| CC[CH]C(=O)OC(C)=O | CC[CH-]C(=O)OC(C)=O | 225 |
| [CH2]C(=O)OC(=O)CCC | [CH2-]C(=O)OC(=O)CCC | 242 |